Calculated conformers of CC(=O)CC[C@H](OC(C)=O)[C@H]1CO1 (isolated molecules, atoms numbered as in the SMILES, hydrogens last, ±0.1 kcal/mol)

conformer,shape,relative energy (kcal/mol)
1,C1-C2-C4-C5 159°; C2-C4-C5-C6 -83°; C4-C5-C6-O7 177°; C5-C6-O7-C8 149°; C6-O7-C8-C9 -180°,0.00
2,C1-C2-C4-C5 -162°; C2-C4-C5-C6 80°; C4-C5-C6-O7 -76°; C5-C6-O7-C8 93°; C6-O7-C8-C9 -178°,0.83
3,C1-C2-C4-C5 162°; C2-C4-C5-C6 -66°; C4-C5-C6-O7 -65°; C5-C6-O7-C8 99°; C6-O7-C8-C9 176°,0.83
4,C1-C2-C4-C5 176°; C2-C4-C5-C6 -180°; C4-C5-C6-O7 -66°; C5-C6-O7-C8 107°; C6-O7-C8-C9 178°,1.92
5,C1-C2-C4-C5 179°; C2-C4-C5-C6 -178°; C4-C5-C6-O7 -64°; C5-C6-O7-C8 110°; C6-O7-C8-C9 174°,1.95